# Hydrolysis of the C(=O)-O bond with O by substituent, computed (isolated molecules, 298.15 K, ±0.8 kcal/mol)

| substituent | molecule | product | reaction enthalpy (kcal/mol) |
| --- | --- | --- | --- |
| formyl | [N-]=[N+]=NC(=O)CC(=O)OCC=O | O=CCO + [N-]=[N+]=NC(=O)CC(=O)O | 1.1 |
| acetyl | CC(=O)COC(=O)CC(=O)N=[N+]=[N-] | CC(=O)CO + [N-]=[N+]=NC(=O)CC(=O)O | 1.3 |
| carboxy | [N-]=[N+]=NC(=O)CC(=O)OCC(=O)O | O=C(O)CO + [N-]=[N+]=NC(=O)CC(=O)O | 1.6 |
| trifluoromethyl | [N-]=[N+]=NC(=O)CC(=O)OCC(F)(F)F | OCC(F)(F)F + [N-]=[N+]=NC(=O)CC(=O)O | 1.8 |
| H | COC(=O)CC(=O)N=[N+]=[N-] | CO + [N-]=[N+]=NC(=O)CC(=O)O | 5.3 |
| amino | [N-]=[N+]=NC(=O)CC(=O)OCN | NCO + [N-]=[N+]=NC(=O)CC(=O)O | 5.6 |
| benzyl | [N-]=[N+]=NC(=O)CC(=O)OCCc1ccccc1 | OCCc1ccccc1 + [N-]=[N+]=NC(=O)CC(=O)O | 6.1 |